Calculated conformers (isolated molecules, atoms numbered as in the SMILES, hydrogens last, from a machine-learned potential, ±0.1 kcal/mol)

CO[C@H]1OC[C@H](Cc2c(Cl)ccc(C(N)=O)c2C#N)CO1:

conformer	shape	relative energy (kcal/mol)
1	C1-O2-C3-O4 62°; C5-C6-C7-C8 71°; C6-C7-C8-C9 -102°; C12-C13-C14-N15 -175°; C13-C14-N15-H33 -180°; O2 on C3 axial; C7 on C6 axial; hydrogen bond N15-H···N19 2.27 Å	0.00
2	C1-O2-C3-O4 63°; C5-C6-C7-C8 39°; C6-C7-C8-C9 74°; C12-C13-C14-N15 -165°; C13-C14-N15-H33 -178°; O2 on C3 axial; C7 on C6 axial; hydrogen bond N15-H···N19 2.25 Å	0.31
3	C1-O2-C3-O4 63°; C5-C6-C7-C8 -163°; C6-C7-C8-C9 -73°; C12-C13-C14-N15 172°; C13-C14-N15-H33 179°; O2 on C3 axial; C7 on C6 axial; hydrogen bond N15-H···N19 2.23 Å	0.32
4	C1-O2-C3-O4 173°; C5-C6-C7-C8 171°; C6-C7-C8-C9 99°; C12-C13-C14-N15 171°; C13-C14-N15-H33 4°; O2 on C3 equatorial; C7 on C6 equatorial; hydrogen bond N15-H···N19 2.28 Å	2.68
5	C1-O2-C3-O4 -61°; C5-C6-C7-C8 66°; C6-C7-C8-C9 80°; C12-C13-C14-N15 38°; C13-C14-N15-H33 174°; O2 on C3 equatorial; C7 on C6 equatorial	3.16

COC(=O)c1ncnc2sc(C(=O)c3ccccc3N)cc12:

conformer	shape	relative energy (kcal/mol)
1	C1-O2-C3-O4 0°; O2-C3-C5-N6 -7°; S10-C11-C12-O13 22°; C11-C12-C14-C15 26°; C18-C19-N20-H31 15°; hydrogen bond N20-H···O13 1.95 Å	0.00
2	C1-O2-C3-O4 -1°; O2-C3-C5-N6 -10°; S10-C11-C12-O13 146°; C11-C12-C14-C15 -26°; C18-C19-N20-H31 -161°; hydrogen bond N20-H···O13 1.95 Å	1.81
3	C1-O2-C3-O4 0°; O2-C3-C5-N6 -161°; S10-C11-C12-O13 -21°; C11-C12-C14-C15 -29°; C18-C19-N20-H31 -15°; hydrogen bond N20-H···O13 1.97 Å	1.86

CS(=O)(=O)c1cc(C(=O)O)[nH]n1:

conformer	shape	relative energy (kcal/mol)
1	C1-S2-C5-C6 -126°; C6-C7-C8-O9 180°; C7-C8-O10-H17 -180°	0.00
2	C1-S2-C5-C6 -179°; C6-C7-C8-O9 -180°; C7-C8-O10-H17 -180°	0.71
3	C1-S2-C5-C6 179°; C6-C7-C8-O9 0°; C7-C8-O10-H17 -180°	1.95
4	C1-S2-C5-C6 180°; C6-C7-C8-O9 -180°; C7-C8-O10-H17 0°	5.51

CCC[P@@](C/C=N/OC)n1nnnc1F:

conformer	shape	relative energy (kcal/mol)
1	C1-C2-C3-P4 -66°; C2-C3-P4-C5 -171°; C3-P4-C5-C6 167°; P4-C5-C6-N7 -10°; C6-N7-O8-C9 176°	0.00
2	C1-C2-C3-P4 -65°; C2-C3-P4-C5 -166°; C3-P4-C5-C6 -80°; P4-C5-C6-N7 4°; C6-N7-O8-C9 178°	0.28
3	C1-C2-C3-P4 -177°; C2-C3-P4-C5 -170°; C3-P4-C5-C6 -78°; P4-C5-C6-N7 106°; C6-N7-O8-C9 -176°	0.66
4	C1-C2-C3-P4 -179°; C2-C3-P4-C5 -171°; C3-P4-C5-C6 162°; P4-C5-C6-N7 -96°; C6-N7-O8-C9 -175°	1.15
5	C1-C2-C3-P4 -65°; C2-C3-P4-C5 -172°; C3-P4-C5-C6 164°; P4-C5-C6-N7 104°; C6-N7-O8-C9 180°	1.32

CCC[P@@](C/C=N\OC)n1nnnc1F:

conformer	shape	relative energy (kcal/mol)
1	C1-C2-C3-P4 -177°; C2-C3-P4-C5 -175°; C3-P4-C5-C6 48°; P4-C5-C6-N7 90°; C6-N7-O8-C9 -178°	0.00
2	C1-C2-C3-P4 176°; C2-C3-P4-C5 77°; C3-P4-C5-C6 175°; P4-C5-C6-N7 -94°; C6-N7-O8-C9 -179°	0.53
3	C1-C2-C3-P4 -178°; C2-C3-P4-C5 -170°; C3-P4-C5-C6 -78°; P4-C5-C6-N7 98°; C6-N7-O8-C9 177°	1.06
4	C1-C2-C3-P4 63°; C2-C3-P4-C5 175°; C3-P4-C5-C6 166°; P4-C5-C6-N7 80°; C6-N7-O8-C9 -179°	1.38
5	C1-C2-C3-P4 72°; C2-C3-P4-C5 87°; C3-P4-C5-C6 44°; P4-C5-C6-N7 -96°; C6-N7-O8-C9 -179°	1.90

N#Cc1ccc(/C(O)=C/C(=O)CO)cc1:

conformer	shape	relative energy (kcal/mol)
1	C5-C6-C7-O8 -17°; C6-C7-O8-H18 179°; C7-C9-C10-O11 0°; C9-C10-C12-O13 180°; C10-C12-O13-H22 0°; hydrogen bond O8-H···O11 1.66 Å; hydrogen bond O13-H···O11 2.01 Å	0.00
2	C5-C6-C7-O8 164°; C6-C7-O8-H18 179°; C7-C9-C10-O11 0°; C9-C10-C12-O13 1°; C10-C12-O13-H22 -179°; hydrogen bond O8-H···O11 1.62 Å	2.43
3	C5-C6-C7-O8 14°; C6-C7-O8-H18 180°; C7-C9-C10-O11 1°; C9-C10-C12-O13 13°; C10-C12-O13-H22 79°; hydrogen bond O8-H···O11 1.62 Å	2.52